**Conformers (calculated, isolated molecules, atoms numbered as in the SMILES, hydrogens last, ±0.1 kcal/mol)**

C=C(C)/C=C/C1CC1:

| conformer | shape | ΔE (kcal/mol) |
| --- | --- | --- |
| 1 | C1-C2-C4-C5 -180°; C4-C5-C6-C7 93° | 0.00 |
| 2 | C1-C2-C4-C5 38°; C4-C5-C6-C7 -93° | 3.14 |
| 3 | C1-C2-C4-C5 36°; C4-C5-C6-C7 -30° | 3.49 |

C=C(C)/C=C\C1CC1:

| conformer | shape | ΔE (kcal/mol) |
| --- | --- | --- |
| 1 | C1-C2-C4-C5 -180°; C4-C5-C6-C7 146° | 0.00 |
| 2 | C1-C2-C4-C5 -45°; C4-C5-C6-C7 137° | 0.21 |
| 3 | C1-C2-C4-C5 40°; C4-C5-C6-C7 118° | 2.35 |

C=C(C)/C=C/F:

| conformer | shape | ΔE (kcal/mol) |
| --- | --- | --- |
| 1 | C1-C2-C4-C5 180° | 0.00 |
| 2 | C1-C2-C4-C5 41° | 2.60 |

13
C=C(C)/C=C/F conformer 1, 0.00 kcal/mol
C 1.804 -0.507 0.171
C 0.503 -0.231 0.004
C -0.424 -1.196 -0.676
C -0.039 1.033 0.491
C -1.316 1.383 0.366
F -1.758 2.561 0.834
H 2.227 -1.436 -0.182
H 2.465 0.194 0.661
H -0.872 -0.748 -1.564
H -1.237 -1.489 -0.012
H 0.111 -2.092 -0.978
H 0.635 1.724 0.981
H -2.100 0.804 -0.096

13
C=C(C)/C=C/F conformer 2, 2.60 kcal/mol
C 0.507 1.376 -0.560
C 0.262 0.081 -0.335
C 0.345 -0.951 -1.422
C -0.103 -0.422 0.999
C -0.941 0.225 1.799
F -1.246 -0.243 3.020
H 0.495 2.099 0.243
H 0.737 1.732 -1.555
H 0.633 -0.501 -2.368
H -0.613 -1.455 -1.550
H 1.080 -1.716 -1.165
H 0.295 -1.374 1.328
H -1.452 1.148 1.566